## Acidities, computed (isolated molecules, 298.15 K, from a machine-learned potential, ±0.02 eV)

### NC(=O)c1cccc2ccccc12

ion formed	atom	deprotonation enthalpy (eV)
[NH-]C(=O)c1cccc2ccccc12	N	15.309

### NCc1cccc2ccccc12

ion formed	atom	deprotonation enthalpy (eV)
[NH-]Cc1cccc2ccccc12	N	16.814

### Nc1ccc(-c2cccc3ccccc23)cc1

ion formed	atom	deprotonation enthalpy (eV)
[NH-]c1ccc(-c2cccc3ccccc23)cc1	N	15.581

### Nc1cccc2ccccc12

ion formed	atom	deprotonation enthalpy (eV)
[NH-]c1cccc2ccccc12	N	15.580

### O=C(O)Cc1cccc2ccccc12

ion formed	atom	deprotonation enthalpy (eV)
O=C([O-])Cc1cccc2ccccc12	O	14.713
O=C(O)[CH-]c1cccc2ccccc12	C	15.065

### O=C(O)c1cccc2ccccc12

ion formed	atom	deprotonation enthalpy (eV)
O=C([O-])c1cccc2ccccc12	O	14.646